Proton affinities, computed (isolated molecules, 298.15 K, ±0.5 kcal/mol)

**CCc1nc(C(C)=O)c[nH]1**

ion formed: atom; proton affinity (kcal/mol)
CCc1[nH]cc(C(C)=O)[nH+]1: N; 229.9
CCc1nc(C(C)=[OH+])c[nH]1: O; 219.4

**C#Cc1cccc(NC(=O)CCO)c1**

C#Cc1cccc(NC(=[OH+])CCO)c1: O; 218.0